## Conformers, calculated (isolated molecules, atoms numbered as in the SMILES, hydrogens last, from a machine-learned potential, ±0.1 kcal/mol)

### C=C[C@@H](OC/C=C\C(C)(C)C)c1ccc(Cl)cc1

| conformer | shape | ΔE (kcal/mol) |
| --- | --- | --- |
| 1 | C1-C2-C3-O4 -1°; C2-C3-O4-C5 -170°; C3-O4-C5-C6 -177°; O4-C5-C6-C7 131°; C6-C7-C8-C9 178° | 0.00 |
| 2 | C1-C2-C3-O4 -2°; C2-C3-O4-C5 -171°; C3-O4-C5-C6 180°; O4-C5-C6-C7 126°; C6-C7-C8-C9 60° | 0.04 |
| 3 | C1-C2-C3-O4 124°; C2-C3-O4-C5 -169°; C3-O4-C5-C6 -179°; O4-C5-C6-C7 138°; C6-C7-C8-C9 56° | 0.48 |
| 4 | C1-C2-C3-O4 -1°; C2-C3-O4-C5 -169°; C3-O4-C5-C6 -163°; O4-C5-C6-C7 119°; C6-C7-C8-C9 130° | 0.61 |
| 5 | C1-C2-C3-O4 125°; C2-C3-O4-C5 -170°; C3-O4-C5-C6 -179°; O4-C5-C6-C7 -153°; C6-C7-C8-C9 73° | 1.34 |

### C=C[C@@H](OC/C=C/C(C)=O)OC(C)=O

| conformer | shape | ΔE (kcal/mol) |
| --- | --- | --- |
| 1 | C1-C2-C3-O4 127°; C2-C3-O4-C5 -161°; C3-O4-C5-C6 75°; O4-C5-C6-C7 -119°; C6-C7-C8-C9 -2° | 0.00 |
| 2 | C1-C2-C3-O4 11°; C2-C3-O4-C5 -165°; C3-O4-C5-C6 174°; O4-C5-C6-C7 2°; C6-C7-C8-C9 -178° | 0.03 |
| 3 | C1-C2-C3-O4 11°; C2-C3-O4-C5 -160°; C3-O4-C5-C6 71°; O4-C5-C6-C7 -120°; C6-C7-C8-C9 -179° | 0.08 |
| 4 | C1-C2-C3-O4 138°; C2-C3-O4-C5 -164°; C3-O4-C5-C6 84°; O4-C5-C6-C7 4°; C6-C7-C8-C9 -179° | 0.16 |
| 5 | C1-C2-C3-O4 12°; C2-C3-O4-C5 -167°; C3-O4-C5-C6 175°; O4-C5-C6-C7 -128°; C6-C7-C8-C9 1° | 0.65 |

### C=C[C@@H](OC/C=C/C(C)=O)[S@@](C)=O

| conformer | shape | ΔE (kcal/mol) |
| --- | --- | --- |
| 1 | C1-C2-C3-O4 131°; C2-C3-O4-C5 -120°; C3-O4-C5-C6 -66°; O4-C5-C6-C7 126°; C6-C7-C8-C9 2° | 0.00 |
| 2 | C1-C2-C3-O4 5°; C2-C3-O4-C5 -147°; C3-O4-C5-C6 73°; O4-C5-C6-C7 -126°; C6-C7-C8-C9 -1° | 0.09 |
| 3 | C1-C2-C3-O4 134°; C2-C3-O4-C5 -150°; C3-O4-C5-C6 73°; O4-C5-C6-C7 -122°; C6-C7-C8-C9 2° | 0.52 |
| 4 | C1-C2-C3-O4 -14°; C2-C3-O4-C5 -153°; C3-O4-C5-C6 178°; O4-C5-C6-C7 1°; C6-C7-C8-C9 0° | 0.67 |
| 5 | C1-C2-C3-O4 134°; C2-C3-O4-C5 -151°; C3-O4-C5-C6 -180°; O4-C5-C6-C7 2°; C6-C7-C8-C9 0° | 0.84 |